Conformers (computed, isolated molecules, atoms numbered as in the SMILES, hydrogens last, machine-learned potential, ±0.004 eV)

Cc1cc(N)c2n[nH]nc2c1OCCP(C)C

| conformer | shape | relative energy (eV) |
| --- | --- | --- |
| 1 | C3-C4-N5-H22 159°; C10-C11-O12-C13 -31°; C11-O12-C13-C14 -167°; O12-C13-C14-P15 -62°; C13-C14-P15-C16 88° | 0.000 |
| 2 | C3-C4-N5-H22 159°; C10-C11-O12-C13 45°; C11-O12-C13-C14 60°; O12-C13-C14-P15 176°; C13-C14-P15-C16 -179° | 0.005 |
| 3 | C3-C4-N5-H22 28°; C10-C11-O12-C13 42°; C11-O12-C13-C14 62°; O12-C13-C14-P15 -177°; C13-C14-P15-C16 -42° | 0.017 |
| 4 | C3-C4-N5-H22 30°; C10-C11-O12-C13 5°; C11-O12-C13-C14 178°; O12-C13-C14-P15 -178°; C13-C14-P15-C16 -176° | 0.027 |
| 5 | C3-C4-N5-H22 29°; C10-C11-O12-C13 18°; C11-O12-C13-C14 170°; O12-C13-C14-P15 176°; C13-C14-P15-C16 75° | 0.027 |

Cc1cc(N)c2nscc2c1C(C)C

| conformer | shape | relative energy (eV) |
| --- | --- | --- |
| 1 | C3-C4-N5-H19 -163°; C10-C11-C12-C13 63° | 0.000 |
| 2 | C3-C4-N5-H19 -29°; C10-C11-C12-C13 -129° | 0.063 |

Cc1cc(N)cc([C@@H](C)N)c1

| conformer | shape | relative energy (eV) |
| --- | --- | --- |
| 1 | C3-C4-N5-H16 -28°; C6-C7-C8-C9 -84°; C7-C8-N10-H23 62° | 0.000 |
| 2 | C3-C4-N5-H16 27°; C6-C7-C8-C9 115°; C7-C8-N10-H23 -65° | 0.033 |
| 3 | C3-C4-N5-H16 158°; C6-C7-C8-C9 -170°; C7-C8-N10-H23 -61° | 0.077 |